## Proton affinities, calculated (gas phase, 298.15 K, from a machine-learned potential, ±0.02 eV)

### O=Cc1ccc2ccc(Cl)nc2c1

{"ion_formed": "O=Cc1ccc2ccc(Cl)[nH+]c2c1", "atom": "N", "proton_affinity_ev": 9.367}
{"ion_formed": "[OH+]=Cc1ccc2ccc(Cl)nc2c1", "atom": "O", "proton_affinity_ev": 8.639}

### CCc1cc(CN)c(Cl)cc1Cl

{"ion_formed": "CCc1cc(C[NH3+])c(Cl)cc1Cl", "atom": "N", "proton_affinity_ev": 9.580}